Computed proton affinities (gas phase, 298.15 K, from a machine-learned potential, ±0.5 kcal/mol)

COCCOC=CCO

ion formed	atom	proton affinity (kcal/mol)
C[OH+]CCOC=CCO	O	214.2
COCCOC=CC[OH2+]	O	203.6
COCC[OH+]C=CCO	O	199.6

N#CC1SCCCSCC1(Cc1nncn1C=O)C(Cl)=NO

ion formed	atom	proton affinity (kcal/mol)
N#CC1SCCCSCC1(Cc1[nH+]ncn1C=O)C(Cl)=NO	N	223.0
N#CC1SCCCSCC1(Cc1n[nH+]cn1C=O)C(Cl)=NO	N	220.9
N#CC1SCCC[SH+]CC1(Cc1nncn1C=O)C(Cl)=NO	S	208.6
[NH+]#CC1SCCCSCC1(Cc1nncn1C=O)C(Cl)=NO	N	206.5
N#CC1[SH+]CCCSCC1(Cc1nncn1C=O)C(Cl)=NO	S	205.0
N#CC1SCCCSCC1(Cc1nncn1C=[OH+])C(Cl)=NO	O	191.1

O=C(NCO)OCCc1ccccc1

ion formed	atom	proton affinity (kcal/mol)
OCNC(=[OH+])OCCc1ccccc1	O	210.8
O=C(NCO)[OH+]CCc1ccccc1	O	193.9

FCCOCOCC(F)F

ion formed	atom	proton affinity (kcal/mol)
FCCOC[OH+]CC(F)F	O	195.6
FCC[OH+]COCC(F)F	O	193.8

O=S(=O)(CO)NCC1CC1

ion formed	atom	proton affinity (kcal/mol)
O=S(=[OH+])(CO)NCC1CC1	O	194.6